# Effects of one substituent (computed, gas phase, 298.15 K, ±0.02 eV)

## Bond dissociation enthalpy

| substituent | molecule | product | bond dissociation enthalpy (eV) |
| --- | --- | --- | --- |
| trifluoromethyl | O=S(=O)(NCCl)c1cccc(C(F)(F)F)c1 | O=S(=O)(NCCl)c1cc[c]c(C(F)(F)F)c1 + [H] | 4.969 |
| acetamido | CC(=O)Nc1cccc(S(=O)(=O)NCCl)c1 | CC(=O)Nc1[c]ccc(S(=O)(=O)NCCl)c1 + [H] | 4.922 |
| cyclopropyl | O=S(=O)(NCCl)c1cccc(C2CC2)c1 | O=S(=O)(NCCl)c1cc[c]c(C2CC2)c1 + [H] | 4.906 |
| carboxy | O=C(O)c1cccc(S(=O)(=O)NCCl)c1 | O=C(O)c1[c]ccc(S(=O)(=O)NCCl)c1 + [H] | 5.005 |
| methyl | Cc1cccc(S(=O)(=O)NCCl)c1 | Cc1[c]ccc(S(=O)(=O)NCCl)c1 + [H] | 4.896 |
| isopropyl | CC(C)c1cccc(S(=O)(=O)NCCl)c1 | CC(C)c1[c]ccc(S(=O)(=O)NCCl)c1 + [H] | 4.895 |
| H | O=S(=O)(NCCl)c1ccccc1 | O=S(=O)(NCCl)c1cc[c]cc1 + [H] | 4.906 |
| methoxycarbonyl | COC(=O)c1cccc(S(=O)(=O)NCCl)c1 | COC(=O)c1[c]ccc(S(=O)(=O)NCCl)c1 + [H] | 4.958 |

## Proton affinity

| substituent | molecule | product | proton affinity (eV) |
| --- | --- | --- | --- |
| formyl | O=Cc1nccc(S)n1 | O=Cc1nccc(S)[nH+]1 | 9.195 |
| ethyl | CCc1nccc(S)n1 | CCc1nccc(S)[nH+]1 | 9.414 |
| H | Sc1ccncn1 | Sc1ccnc[nH+]1 | 9.147 |
| methyl | Cc1nccc(S)n1 | Cc1nccc(S)[nH+]1 | 9.361 |
| fluoro | Fc1nccc(S)n1 | Fc1nccc(S)[nH+]1 | 8.784 |
| trifluoromethyl | FC(F)(F)c1nccc(S)n1 | FC(F)(F)c1nccc(S)[nH+]1 | 8.812 |
| phenyl | Sc1ccnc(-c2ccccc2)n1 | Sc1ccnc(-c2ccccc2)[nH+]1 | 9.463 |
| bromo | Sc1ccnc(Br)n1 | Sc1ccnc(Br)[nH+]1 | 9.017 |